Conformers (calculated, gas phase, atoms numbered as in the SMILES, hydrogens last, machine-learned potential, ±0.1 kcal/mol):

O[C@]12CC[C@H]1[C@H]1CC[C@@H]1CS2:

conformer	shape	energy above the lowest (kcal/mol)
1	H12-O1-C2-C3 -97°; O1 on C2 axial; C3 on C2 axial; C4 on C5 axial; C7 on C6 equatorial; C8 on C9 equatorial	0.00
2	H12-O1-C2-C3 52°; O1 on C2 axial; C3 on C2 axial; C4 on C5 axial; C7 on C6 equatorial; C8 on C9 equatorial	3.07

O[C@]12CC[C@H]1[C@@H]1CC[C@@H]1CS2:

conformer	shape	energy above the lowest (kcal/mol)
1	H12-O1-C2-C3 -87°	0.00
2	H12-O1-C2-C3 59°	2.93
3	H12-O1-C2-C3 -82°	3.74
4	H12-O1-C2-C3 58°	6.93
5	H12-O1-C2-C3 51°	7.38

O[C@]12CC[C@@H]1[C@H]1CC[C@H]1CS2:

conformer	shape	energy above the lowest (kcal/mol)
1	H12-O1-C2-C3 -80°	0.00
2	H12-O1-C2-C3 -97°	0.35
3	H12-O1-C2-C3 25°	3.47

CP(C)/C=C/C(=O)CCc1ccccc1:

conformer	shape	energy above the lowest (kcal/mol)
1	C1-P2-C4-C5 18°; C4-C5-C6-O7 -6°; C5-C6-C8-C9 -90°; C6-C8-C9-C10 63°; C8-C9-C10-C11 75°	0.00
2	C1-P2-C4-C5 126°; C4-C5-C6-O7 1°; C5-C6-C8-C9 -179°; C6-C8-C9-C10 -180°; C8-C9-C10-C11 -84°	0.75
3	C1-P2-C4-C5 151°; C4-C5-C6-O7 9°; C5-C6-C8-C9 100°; C6-C8-C9-C10 -58°; C8-C9-C10-C11 101°	1.70
4	C1-P2-C4-C5 -120°; C4-C5-C6-O7 -174°; C5-C6-C8-C9 167°; C6-C8-C9-C10 -75°; C8-C9-C10-C11 -83°	1.74
5	C1-P2-C4-C5 -126°; C4-C5-C6-O7 2°; C5-C6-C8-C9 -178°; C6-C8-C9-C10 -179°; C8-C9-C10-C11 91°	1.75